Geometry, computed (isolated molecules, Å, at the energy minimum)

28
C12H14O2
C -2.7986 -1.5642 1.4312
O -0.4399 -1.5482 1.8070
C 0.2079 0.2352 0.2969
C 1.6636 0.1499 0.6565
C 2.5788 -0.2032 -0.5166
C -0.7464 -0.5747 0.8972
H -1.6229 -3.0088 2.6268
C 1.4775 1.4028 -2.1714
H 1.7731 -0.5931 1.4442
C -1.6521 1.2834 -0.8991
H -1.9673 2.0316 -1.6114
H 0.9747 0.5683 -2.6690
H 1.9807 1.1116 1.0697
H 3.2057 1.7973 -0.9953
H -3.6942 -1.2234 1.9465
H -1.7914 -1.3934 3.3518
H -3.0714 -2.4044 0.7904
C -2.1086 -0.4876 0.6379
H 3.4511 0.6395 -2.2944
O 0.5612 2.0264 -1.2682
H 2.1828 -1.0823 -1.0315
C -0.2927 1.1620 -0.6274
H -3.6288 0.5439 -0.4796
C -1.6872 -1.9457 2.4163
H 3.5583 -0.4805 -0.1235
H 1.7017 2.1631 -2.9180
C -2.5735 0.4536 -0.2622
C 2.7578 0.9409 -1.5050

Structure: c1cc2c(c3c1CCO3)CCCCO2